Calculated acidities (isolated molecules, 298.15 K, from a machine-learned potential, ±0.6 kcal/mol)

**CC(=O)Nc1nccc(CO)n1**

| ion formed | atom | deprotonation enthalpy (kcal/mol) |
| --- | --- | --- |
| CC(=O)[N-]c1nccc(CO)n1 | N | 346.4 |
| CC(=O)Nc1nccc(C[O-])n1 | O | 358.4 |
| [CH2-]C(=O)Nc1nccc(CO)n1 | C | 361.9 |

**NC(=O)CNc1cccc(C2CC2)c1**

| ion formed | atom | deprotonation enthalpy (kcal/mol) |
| --- | --- | --- |
| [NH-]C(=O)CNc1cccc(C2CC2)c1 | N | 350.8 |
| NC(=O)C[N-]c1cccc(C2CC2)c1 | N | 354.3 |
| NC(=O)[CH-]Nc1cccc(C2CC2)c1 | C | 367.5 |